Conformers of N[C@H]1CCC[C@H]1CCC[C@H]1CCCc2ncsc21, computed (gas phase, atoms numbered as in the SMILES, hydrogens last, ±0.4 kJ/mol)

| conformer | shape | energy above the lowest (kJ/mol) |
| --- | --- | --- |
| 1 | H19-N1-C2-C3 61°; C5-C6-C7-C8 -60°; C6-C7-C8-C9 -60°; C7-C8-C9-C10 -166°; C8-C9-C10-C11 -61° | 0.0 |
| 2 | H19-N1-C2-C3 62°; C5-C6-C7-C8 -179°; C6-C7-C8-C9 -178°; C7-C8-C9-C10 -59°; C8-C9-C10-C11 179° | 0.9 |
| 3 | H19-N1-C2-C3 180°; C5-C6-C7-C8 178°; C6-C7-C8-C9 56°; C7-C8-C9-C10 54°; C8-C9-C10-C11 64° | 1.2 |
| 4 | H19-N1-C2-C3 60°; C5-C6-C7-C8 -59°; C6-C7-C8-C9 -63°; C7-C8-C9-C10 -174°; C8-C9-C10-C11 170° | 2.0 |
| 5 | H19-N1-C2-C3 -57°; C5-C6-C7-C8 -178°; C6-C7-C8-C9 -180°; C7-C8-C9-C10 -171°; C8-C9-C10-C11 -61° | 2.3 |